# Bonds broken and formed (calculated, gas phase, 298.15 K, bond dissociation enthalpies in kcal/mol, ±0.5 kcal/mol)

O=C(C[N+](=O)[O-])OCS + Cl (hydrogen chloride) → SCCl + O=C(O)C[N+](=O)[O-]
Broken: C-O in O=C(C[N+](=O)[O-])OCS 86.4, Cl-H in Cl (hydrogen chloride) 103.0
Formed: C-Cl in SCCl 76.0, O-H in O=C(O)C[N+](=O)[O-] 112.5
ΔH = 189.4 - 188.5 = 0.9 kcal/mol